Computed heats of reaction (isolated molecules, 298.15 K, machine-learned potential, ±3 kJ/mol):

reaction,ΔH (kJ/mol),Gibbs energy of reaction (kJ/mol)
CN(C)CC(=O)NCC(C)(C)C + methane (C) = CC(C)(C)CNC=O + CCN(C)C,47,35
CN(C)CC(=O)NCC(F)(F)F + methane (C) = CC(=O)NCC(F)(F)F + trimethylamine (CN(C)C),26,14
CN(C)CC(=O)NCC(N)=O + methane (C) = CC(=O)NCC(N)=O + trimethylamine (CN(C)C),24,14
CN(C)CC(=O)NCC1CC1 + water (O) = CN(C)CC(=O)O + aminomethylcyclopropane (NCC1CC1),38,32
CN(C)CC(=O)NCCO + water (O) = CN(C)CC(=O)O + ethanolamine (NCCO),37,30
CN(C)CC(=O)NCCl + chlorine (ClCl) = CN(CCl)CC(=O)NCCl + hydrogen chloride (Cl),-123,-124
CN(C)CC(=O)NCF + water (O) = CN(C)CC(=O)O + NCF,16,12
CN(C)CC(=O)NCO + water (O) = CN(C)CC(=O)O + NCO,35,29